Calculated torsional energies (isolated molecules, the rest relaxed at each angle, atoms numbered as in the SMILES, hydrogens last, ±0.4 kJ/mol)

O=C1C=CC(=O)C(Oc2ccccc2)=C1:

C5-C7-O8-C9 angle (degrees): energy (kJ/mol)
0: 19
15: 17
30: 12
45: 8
60: 7
75: 10
90: 14
105: 16
120: 15
135: 11
150: 6
165: 2
180: 0
195: 2
210: 6
225: 11
240: 15
255: 16
270: 14
285: 10
300: 7
315: 8
330: 12
345: 17

C#CC[P@@H]C:

C2-C3-P4-C5 angle (degrees): energy (kJ/mol)
0: 12
15: 14
30: 12
45: 8
60: 4
75: 3
90: 6
105: 10
120: 14
135: 16
150: 13
165: 9
180: 6
195: 5
210: 7
225: 10
240: 13
255: 13
270: 10
285: 5
300: 1
315: 0
330: 3
345: 8

CC#CC/C=N/O:

C3-C4-C5-N6 angle (degrees): energy (kJ/mol)
0: 6
15: 7
30: 10
45: 12
60: 12
75: 10
90: 6
105: 2
120: 0
135: 0
150: 3
165: 5
180: 7
195: 5
210: 3
225: 0
240: 0
255: 2
270: 6
285: 10
300: 12
315: 12
330: 10
345: 7

O=C1C=CC=C[C@@H]1[N+](=O)[O-]:

C6-C7-N8-O9 angle (degrees): energy (kJ/mol)
0: 8
15: 9
30: 8
45: 6
60: 3
75: 1
90: 0
105: 0
120: 1
135: 1
150: 4
165: 7
180: 8
195: 9
210: 8
225: 5
240: 3
255: 1
270: 0
285: 0
300: 1
315: 1
330: 5
345: 7

O=C(O)c1c[nH]c2ccccc12:

O1-C2-C4-C5 angle (degrees): energy (kJ/mol)
0: 2
15: 3
30: 9
45: 16
60: 26
75: 34
90: 38
105: 34
120: 24
135: 14
150: 7
165: 2
180: 0
195: 2
210: 7
225: 14
240: 24
255: 34
270: 38
285: 34
300: 26
315: 16
330: 9
345: 3